## Conformers of C[C@@H](CO)[C@@H]1CCCC[C@H]1OCn1cnnn1, computed (gas phase, atoms numbered as in the SMILES, hydrogens last, ±0.004 eV)

conformer: shape | relative energy (eV)
1: C1-C2-C3-O4 -73°; C2-C3-O4-H24 176°; C1-C2-C5-C6 -70°; C9-C10-O11-C12 -130°; C10-O11-C12-N13 69°; C2 on C5 equatorial; O11 on C10 equatorial | 0.000
2: C1-C2-C3-O4 -65°; C2-C3-O4-H24 -63°; C1-C2-C5-C6 75°; C9-C10-O11-C12 -76°; C10-O11-C12-N13 -74°; C2 on C5 equatorial; O11 on C10 equatorial | 0.011
3: C1-C2-C3-O4 -64°; C2-C3-O4-H24 -59°; C1-C2-C5-C6 -74°; C9-C10-O11-C12 -103°; C10-O11-C12-N13 69°; C2 on C5 equatorial; O11 on C10 equatorial | 0.043
4: C1-C2-C3-O4 -171°; C2-C3-O4-H24 -175°; C1-C2-C5-C6 83°; C9-C10-O11-C12 -95°; C10-O11-C12-N13 72°; C2 on C5 equatorial; O11 on C10 equatorial | 0.044
5: C1-C2-C3-O4 -177°; C2-C3-O4-H24 174°; C1-C2-C5-C6 -76°; C9-C10-O11-C12 -122°; C10-O11-C12-N13 -166°; C2 on C5 equatorial; O11 on C10 equatorial | 0.060